# Electron affinities of radicals, calculated (isolated molecules, 298.15 K, from a machine-learned potential, ±1.9 kJ/mol)

radical: anion | electron affinity (kJ/mol)
COC1CC1[CH]C(C)=O: COC1CC1[CH-]C(C)=O | 171.4
[CH2]C(=O)CC1CC1OC: [CH2-]C(=O)CC1CC1OC | 195.8
[CH2]C(=O)CC(C)CS: [CH2-]C(=O)CC(C)CS | 203.0
CC(=O)[CH]C(C)CS: CC(=O)[CH-]C(C)CS | 197.0
CC(=O)CC(C)C[S]: CC(=O)CC(C)C[S-] | 226.2
[O]Nc1ncns1: [O-]Nc1ncns1 | 194.1
O[N]c1ncns1: O[N-]c1ncns1 | 241.7
[NH]C1C=C1: [NH-]C1C=C1 | 87.7
[NH]CCC(N)CC(=O)O: [NH-]CCC(N)CC(=O)O | 112.6
NCCC(N)[CH]C(=O)O: NCCC(N)[CH-]C(=O)O | 201.0
NCCC(N)CC([O])=O: NCCC(N)CC(=O)[O-] | 349.3